# Computed molecules in contact (gas phase, best geometry found, against the relaxed molecules far apart, ±0.4 kJ/mol)

| pair | interaction energy (kJ/mol) | closest contact |
| --- | --- | --- |
| OCCC1=CC1 with C1CCOC1 | -32.2 | H···O 1.91 Å |